Acidities of C=CC=C(C(=O)C(C)C)N(C)C (calculated, isolated molecules, 298.15 K, ±0.5 kcal/mol)

| ion formed | atom | deprotonation enthalpy (kcal/mol) |
| --- | --- | --- |
| C=CC=C(C(=O)[C-](C)C)N(C)C | C | 358.7 |